Calculated bonds broken and formed (gas phase, 298.15 K, bond dissociation enthalpies in kJ/mol, machine-learned potential, ±2 kJ/mol)

N#CCCS(=O)(=O)O + hydrogen, [H][H] -> CCS(=O)(=O)O + hydrogen cyanide, C#N
Broken: C-C in N#CCCS(=O)(=O)O 499, H-H in hydrogen, [H][H] 435
Formed: C-H in CCS(=O)(=O)O 428, C-H in hydrogen cyanide, C#N 528
ΔH = 934 - 956 = -22 kJ/mol

COCOC(=O)NCN + water, O -> NCNC(=O)OCO + methanol, CO
Broken: C-O in COCOC(=O)NCN 373, O-H in water, O 496
Formed: C-O in NCNC(=O)OCO 424, O-H in methanol, CO 438
ΔH = 869 - 862 = 7 kJ/mol